# Electron affinities of radicals (computed, isolated molecules, 298.15 K, from a machine-learned potential, ±0.02 eV)

| radical | anion | electron affinity (eV) |
| --- | --- | --- |
| CN(C)c1csc([NH])n1 | CN(C)c1csc([NH-])n1 | 1.845 |
| CN(C)c1csc(C([NH])=O)n1 | CN(C)c1csc(C([NH-])=O)n1 | 3.222 |
| CN(C)c1csc(C([O])=O)n1 | CN(C)c1csc(C(=O)[O-])n1 | 3.875 |